Isomers of C9H9N (calculated, gas phase, 298.15 K, machine-learned potential, ±0.8 kJ/mol):

isomer: ΔH relative to the lowest isomer listed (kJ/mol)
C#CC/C=C\C=N/CC#C: 24
C#CC/C=C\C=N\CC#C: 11
C#CC/C=C/C=N\CC#C: 11
C#CC/C=C/C=N/CC#C: 0